Computed electron affinities of radicals (gas phase, 298.15 K, machine-learned potential, ±0.02 eV):

radical	anion	electron affinity (eV)
[O]C(O)C=CC=O	O=CC=CC([O-])O	3.109
[O]C(C=CC=O)c1ccc(Cl)cc1	O=CC=CC([O-])c1ccc(Cl)cc1	3.093
[O]C(C=CC=O)c1ccc(F)cc1	O=CC=CC([O-])c1ccc(F)cc1	3.031
[O]C(C=C[N+](=O)[O-])Cc1ccccc1	O=[N+]([O-])C=CC([O-])Cc1ccccc1	3.008
[O]C(C=C[N+](=O)[O-])c1cccs1	O=[N+]([O-])C=CC([O-])c1cccs1	3.192
[O]C(C=CC1CCC1)c1ccc([N+](=O)[O-])cc1	O=[N+]([O-])c1ccc(C([O-])C=CC2CCC2)cc1	2.870
[O]B(O)C=CC(O)CCl	[O-]B(O)C=CC(O)CCl	3.498
[O]C(C=CC(F)F)c1cccs1	[O-]C(C=CC(F)F)c1cccs1	2.950
[O]C(C=CC1CC1)c1cccs1	[O-]C(C=CC1CC1)c1cccs1	2.467
[O]C(C=CC1CO1)C1CCC1	[O-]C(C=CC1CO1)C1CCC1	2.327